Relaxed molecules, computed positions (Å). Atoms in no particular order

16
C5H8BrFO
H -1.671 -0.418 -2.324
H -2.994 -0.267 -1.134
H 1.774 0.106 2.557
C -1.958 -0.548 -1.282
C 1.267 0.659 0.539
H 0.941 1.660 0.821
Br 0.789 1.248 -2.208
C 0.428 0.164 -0.618
H 0.114 -0.324 2.089
H 0.698 -0.847 -0.912
O -1.506 0.965 0.509
H 2.310 0.709 0.231
F 1.570 -1.530 1.405
C -1.075 0.270 -0.382
H -1.827 -1.602 -1.032
C 1.143 -0.247 1.743

Bonds of each atom but hydrogen, with their lengths:
C4: H1 1.089, H2 1.084, C14 1.503, H15 1.091
C5: H6 1.090, C8 1.512, H12 1.089, C16 1.512
Br7: C8 1.958
C8: C5 1.512, Br7 1.958, H10 1.087, C14 1.525
O11: C14 1.209
F13: C16 1.394
C14: C4 1.503, C8 1.525, O11 1.209
C16: H3 1.089, C5 1.512, H9 1.088, F13 1.394

Double bond: O11=C14

C8 [C@@H]: H10, Br7, C5 clockwise seen from C14

SMILES: CC(=O)[C@@H](Br)CCF

Atoms in the order of the SMILES: C4, C14, O11, C8, Br7, C5, C16, F13


25
C9H12N2O2
C 1.259 2.200 -0.372
O -1.413 2.108 1.398
C 1.500 0.174 1.082
H 1.164 0.757 1.941
C -0.624 0.526 -0.306
H -2.032 -0.938 -0.999
H 2.586 0.240 1.046
H -0.997 1.135 -1.127
C 0.079 -1.656 -2.471
C -1.501 -1.331 0.979
H -0.631 -2.948 -0.986
C 0.904 0.726 -0.211
C -1.288 0.984 0.986
O -1.655 -2.444 1.412
H 0.814 2.794 0.424
H 1.238 -0.869 1.264
C -1.097 -0.935 -0.432
N 0.260 -1.372 -3.576
H 1.338 0.187 -1.056
H -2.065 -0.121 2.608
H 2.340 2.330 -0.340
H 0.787 -2.016 -0.544
C -0.168 -1.966 -1.063
N -1.695 -0.154 1.672
H 0.900 2.586 -1.326

Bonds of each atom but hydrogen, with their lengths:
C1: C12 1.525, H15 1.088, H21 1.089, H25 1.090
O2: C13 1.204
C3: H4 1.091, H7 1.089, C12 1.527, H16 1.091
C5: H8 1.088, C12 1.544, C13 1.523, C17 1.541
C9: N18 1.155, C23 1.463
C10: O14 1.204, C17 1.520, N24 1.380
C12: C1 1.525, C3 1.527, C5 1.544, H19 1.092
C13: O2 1.204, C5 1.523, N24 1.390
O14: C10 1.204
C17: C5 1.541, H6 1.093, C10 1.520, C23 1.525
N18: C9 1.155
C23: C9 1.463, H11 1.088, C17 1.525, H22 1.088
N24: C10 1.380, C13 1.390, H20 1.007

Double bonds: O2=C13, C10=O14
Triple bond: C9#N18

SMILES: CC(C)[C@@H]1C(=O)NC(=O)[C@@H]1CC#N

Atoms in the order of the SMILES: C3, C12, C1, C5, C13, O2, N24, C10, O14, C17, C23, C9, N18


29
C9H16O4
H -2.026 -2.666 -0.462
C -1.128 -3.121 -2.405
C -0.754 -1.214 -1.480
C -1.932 -2.212 -1.450
C 0.927 0.270 -0.351
O 1.780 2.364 3.071
H -1.170 0.200 0.093
C 0.776 2.570 2.431
H -2.910 -1.863 -1.775
H -0.183 4.394 1.937
H -1.366 -2.908 -3.446
C -0.379 -0.495 -0.203
H 0.621 -2.870 -1.111
H 2.358 1.397 0.808
C 1.421 0.858 0.958
O 0.850 1.297 -1.325
H -0.007 4.096 3.679
H 1.706 -0.410 -0.701
H -1.170 -4.195 -2.244
H -1.232 3.220 2.719
H -0.891 -0.498 -2.292
C 0.149 -2.374 -1.961
H 1.989 0.258 2.661
O 1.541 -0.138 1.905
C -0.230 3.641 2.721
H 0.191 1.926 -1.019
O 0.438 1.848 1.349
H 0.906 -2.158 -2.713
H -0.267 -1.218 0.607

Bonds of each atom but hydrogen, with their lengths:
C2: C4 1.544, H11 1.089, H19 1.087, C22 1.545
C3: C4 1.544, C12 1.513, H21 1.091, C22 1.547
C4: H1 1.091, C2 1.544, C3 1.544, H9 1.088
C5: C12 1.521, C15 1.518, O16 1.418, H18 1.092
O6: C8 1.208
C8: O6 1.208, C25 1.498, O27 1.344
C12: C3 1.513, C5 1.521, H7 1.094, H29 1.092
C15: C5 1.518, H14 1.091, O24 1.380, O27 1.449
O16: C5 1.418, H26 0.961
C22: C2 1.545, C3 1.547, H13 1.091, H28 1.089
O24: C15 1.380, H23 0.964
C25: C8 1.498, H10 1.088, H17 1.084, H20 1.087
O27: C8 1.344, C15 1.449

Double bond: O6=C8

C15 [C@@H]: H14, O24, C5 clockwise seen from O27
C5 [C@H]: H18, O16, C12 anticlockwise seen from C15

SMILES: CC(=O)O[C@@H](O)[C@H](O)CC1CCC1

Atoms in the order of the SMILES: C25, C8, O6, O27, C15, O24, C5, O16, C12, C3, C4, C2, C22